# Proton affinities, calculated (isolated molecules, 298.15 K, ±2 kJ/mol)

## N#CC1CCN(C(F)(F)F)CC1

{"ion_formed": "N#CC1CC[NH+](C(F)(F)F)CC1", "atom": "N", "proton_affinity_kj_per_mol": 838}
{"ion_formed": "[NH+]#CC1CCN(C(F)(F)F)CC1", "atom": "N", "proton_affinity_kj_per_mol": 789}

## N#CC1CCN(C(N)=O)CC1

{"ion_formed": "N#CC1CCN(C(N)=[OH+])CC1", "atom": "O", "proton_affinity_kj_per_mol": 898}
{"ion_formed": "[NH+]#CC1CCN(C(N)=O)CC1", "atom": "N", "proton_affinity_kj_per_mol": 807}